Bonds broken and formed, calculated (gas phase, 298.15 K, bond dissociation enthalpies in kJ/mol, ±2 kJ/mol)

COc1nc(Cl)co1 + Br → CBr + Oc1nc(Cl)co1
Broken: C-O in COc1nc(Cl)co1 233.0, Br-H in Br 364.7
Formed: C-Br in CBr 293.5, O-H in Oc1nc(Cl)co1 322.8
ΔH = 597.7 - 616.3 = -18.6 kJ/mol

NC(O)(CC(F)F)C1CCC1 + F → NF + OC(CC(F)F)C1CCC1
Broken: N-C in NC(O)(CC(F)F)C1CCC1 359.5, F-H in F 570.3
Formed: N-F in NF 291.8, C-H in OC(CC(F)F)C1CCC1 391.9
ΔH = 929.8 - 683.7 = 246.1 kJ/mol